Conformers of O=C(Br)/C=C\[C@H](O)B(O)O, calculated (gas phase, atoms numbered as in the SMILES, hydrogens last, ±0.1 kcal/mol):

conformer	shape	ΔE (kcal/mol)
1	O1-C2-C4-C5 -21°; C4-C5-C6-O7 -151°; C5-C6-O7-H14 -118°; C5-C6-B8-O9 -72°; C6-B8-O9-H15 -2°; hydrogen bond O7-H···O10 2.12 Å; hydrogen bond O9-H···O1 1.91 Å	0.00
2	O1-C2-C4-C5 -21°; C4-C5-C6-O7 -153°; C5-C6-O7-H14 70°; C5-C6-B8-O9 -69°; C6-B8-O9-H15 -5°; hydrogen bond O9-H···O1 1.99 Å; hydrogen bond O10-H···O7 2.12 Å	1.34
3	O1-C2-C4-C5 -3°; C4-C5-C6-O7 -152°; C5-C6-O7-H14 74°; C5-C6-B8-O9 -48°; C6-B8-O9-H15 -178°; hydrogen bond O10-H···O7 2.12 Å	1.98